## Calculated torsional energies (gas phase, the rest relaxed at each angle, atoms numbered as in the SMILES, hydrogens last, ±0.1 kcal/mol)

### C=C[N+](=O)[O-]

C1-C2-N3-O4 angle (degrees),relative energy (kcal/mol)
-120,3.5
-60,3.5
0,0.0
60,3.5
120,3.5
180,0.0

### O=C1C[C@@H](c2ccc(C(F)(F)F)cc2)CO1

C7-C8-C9-F10 angle (degrees),relative energy (kcal/mol)
-120,0.0
-60,0.0
0,0.0
60,0.0
120,0.0
180,0.0

### FC(F)(F)CC=S

F1-C2-C5-C6 angle (degrees),relative energy (kcal/mol)
-120,3.5
-60,0.0
0,3.5
60,0.0
120,3.5
180,0.0

### CC#C[C@@H]1C[C@@H]1CCl

C5-C6-C7-Cl8 angle (degrees),relative energy (kcal/mol)
-120,4.0
-60,6.6
0,2.8
60,0.7
120,2.0
180,1.0

### Cc1ccc(C2=NCCO2)cc1

C4-C5-C6-N7 angle (degrees),relative energy (kcal/mol)
-120,3.8
-60,3.9
0,0.0
60,3.9
120,3.8
180,0.0